## Vibrations (calculated, isolated molecules, harmonic)

### Nc1cc(/C=N/c2ccccc2)ccn1, C12H11N3

Vibrational wavenumbers, cm⁻¹: 33, 56, 63, 123, 179, 210, 240, 264, 321, 370, 408, 418, 451, 488, 536, 540, 547, 580, 625, 650, 677, 707, 754, 773, 811, 848, 849, 868, 879, 926, 970, 984, 991, 996, 1002, 1010, 1018, 1046, 1070, 1099, 1142, 1171, 1188, 1199, 1248, 1286, 1315, 1340, 1349, 1350, 1387, 1466, 1485, 1524, 1528, 1611, 1627, 1641, 1645, 1661, 1685, 3034, 3174, 3180, 3180, 3187, 3195, 3203, 3211, 3227, 3581, 3699
Zero-point energy: 5.648 eV
Entropy at 298.15 K (vibrations below 60 cm^-1 counted as 60): 461.7 J/(mol K)
Rotational constants (GHz): 2.137, 0.231, 0.215

### Nc1cc(/C=N\c2ccccc2)ccn1, C12H11N3

Vibrational wavenumbers, cm⁻¹: 25, 48, 57, 132, 150, 212, 253, 279, 380, 410, 413, 441, 446, 500, 523, 533, 554, 583, 625, 645, 706, 714, 757, 776, 787, 824, 841, 850, 885, 920, 966, 982, 985, 985, 1000, 1015, 1017, 1045, 1080, 1096, 1155, 1170, 1179, 1190, 1224, 1277, 1311, 1325, 1351, 1356, 1426, 1474, 1483, 1519, 1526, 1605, 1625, 1640, 1644, 1662, 1697, 3107, 3176, 3180, 3186, 3195, 3201, 3201, 3210, 3210, 3582, 3700
Zero-point energy: 5.655 eV
Entropy at 298.15 K (vibrations below 60 cm^-1 counted as 60): 458.3 J/(mol K)
Rotational constants (GHz): 1.065, 0.435, 0.354

### Nc1cc(CC(=O)[C@@]2([C@@H](CO)[N+](=O)[O-])CCCNSC2)ccc1S, C15H21N3O4S2

Vibrational wavenumbers, cm⁻¹: 12, 27, 45, 55, 73, 80, 98, 106, 113, 137, 141, 152, 184, 193, 213, 218, 230, 248, 266, 279, 298, 309, 316, 340, 355, 365, 375, 380, 397, 422, 424, 456, 479, 512, 540, 556, 563, 573, 588, 606, 622, 657, 687, 694, 708, 736, 753, 768, 787, 804, 815, 850, 871, 884, 889, 904, 927, 941, 949, 968, 975, 985, 1023, 1050, 1067, 1073, 1077, 1084, 1114, 1130, 1134, 1140, 1171, 1175, 1197, 1216, 1229, 1242, 1258, 1277, 1289, 1293, 1305, 1328, 1330, 1338, 1349, 1356, 1380, 1392, 1397, 1404, 1407, 1429, 1441, 1447, 1469, 1480, 1489, 1490, 1492, 1495, 1532, 1609, 1616, 1645, 1668, 1759, 2672, 3036, 3038, 3044, 3051, 3066, 3078, 3083, 3093, 3103, 3105, 3123, 3132, 3143, 3173, 3191, 3208, 3529, 3539, 3636, 3830
Zero-point energy: 9.798 eV
Entropy at 298.15 K (vibrations below 60 cm^-1 counted as 60): 677.7 J/(mol K)
Rotational constants (GHz): 0.432, 0.115, 0.102

### Nc1cc(C[C@@H](CO)Cc2ccc(F)c(Cl)c2)sn1, C13H14ClFN2OS

Vibrational wavenumbers, cm⁻¹: 16, 22, 24, 50, 67, 77, 110, 156, 172, 209, 217, 235, 254, 267, 282, 307, 322, 334, 360, 398, 404, 422, 453, 521, 529, 541, 562, 587, 613, 619, 688, 702, 708, 716, 728, 783, 815, 833, 842, 849, 884, 908, 932, 952, 969, 974, 1000, 1060, 1087, 1118, 1125, 1141, 1147, 1155, 1178, 1184, 1232, 1258, 1273, 1276, 1288, 1294, 1314, 1322, 1340, 1386, 1397, 1441, 1454, 1469, 1487, 1493, 1495, 1526, 1541, 1607, 1632, 1651, 1654, 3008, 3021, 3037, 3050, 3055, 3097, 3102, 3178, 3195, 3214, 3215, 3573, 3683, 3860
Zero-point energy: 6.926 eV
Entropy at 298.15 K (vibrations below 60 cm^-1 counted as 60): 582.6 J/(mol K)
Rotational constants (GHz): 0.621, 0.130, 0.119

### Nc1cc(C[C@@H](N)c2ccccc2)cc(C/C=C/n2ncnn2)n1, C17H19N7

Vibrational wavenumbers, cm⁻¹: 15, 20, 29, 47, 55, 72, 87, 97, 111, 139, 173, 208, 216, 229, 236, 250, 277, 293, 328, 334, 374, 388, 409, 411, 459, 479, 514, 514, 534, 542, 562, 589, 627, 632, 673, 706, 711, 721, 724, 758, 767, 794, 805, 839, 858, 866, 869, 890, 892, 927, 927, 945, 963, 978, 991, 994, 1004, 1012, 1018, 1020, 1039, 1047, 1048, 1086, 1091, 1106, 1116, 1152, 1171, 1172, 1179, 1186, 1196, 1206, 1218, 1241, 1252, 1264, 1294, 1306, 1316, 1319, 1327, 1337, 1354, 1364, 1373, 1404, 1419, 1423, 1475, 1482, 1485, 1487, 1489, 1503, 1531, 1617, 1631, 1642, 1650, 1656, 1665, 1725, 2974, 3037, 3043, 3090, 3105, 3158, 3180, 3184, 3186, 3186, 3193, 3201, 3210, 3230, 3294, 3492, 3580, 3581, 3698
Zero-point energy: 9.520 eV
Entropy at 298.15 K (vibrations below 60 cm^-1 counted as 60): 629.6 J/(mol K)
Rotational constants (GHz): 0.383, 0.179, 0.142

### Nc1cc(CCCC[C@@H]2CC[C@@H]3SCCCCC[C@@H]3OCN2)c[nH]1, C19H33N3OS

Vibrational wavenumbers, cm⁻¹: 36, 41, 53, 77, 81, 87, 90, 102, 132, 153, 167, 187, 208, 216, 224, 246, 254, 267, 271, 283, 298, 306, 333, 343, 346, 376, 395, 406, 424, 431, 451, 465, 476, 482, 497, 518, 548, 587, 640, 647, 670, 676, 687, 708, 718, 727, 744, 754, 776, 801, 814, 820, 827, 830, 856, 885, 908, 928, 942, 952, 963, 966, 993, 996, 1009, 1018, 1032, 1049, 1062, 1079, 1087, 1092, 1099, 1114, 1117, 1121, 1130, 1141, 1157, 1160, 1171, 1177, 1192, 1198, 1200, 1218, 1235, 1244, 1264, 1271, 1286, 1297, 1299, 1300, 1312, 1316, 1322, 1332, 1334, 1348, 1350, 1364, 1373, 1378, 1386, 1390, 1394, 1396, 1403, 1406, 1410, 1413, 1422, 1435, 1442, 1468, 1476, 1483, 1486, 1486, 1488, 1490, 1493, 1495, 1496, 1502, 1509, 1511, 1514, 1570, 1630, 1662, 2958, 2983, 3009, 3013, 3018, 3018, 3019, 3024, 3027, 3028, 3036, 3047, 3050, 3054, 3065, 3066, 3066, 3067, 3070, 3070, 3075, 3081, 3087, 3090, 3102, 3104, 3129, 3232, 3255, 3482, 3599, 3619, 3668
Zero-point energy: 13.936 eV
Entropy at 298.15 K (vibrations below 60 cm^-1 counted as 60): 665.4 J/(mol K)
Rotational constants (GHz): 0.354, 0.165, 0.133